## Conformers of C=C/C=C(\C(=O)C(C)C)[Si](C)(C)C (computed, gas phase, atoms numbered as in the SMILES, hydrogens last, machine-learned potential, ±0.004 eV)

conformer,shape,energy above the lowest (eV)
1,C1-C2-C3-C4 -179°; C3-C4-C5-O6 -129°; C4-C5-C7-C8 95°; C3-C4-Si10-C11 -140°,0.000
2,C1-C2-C3-C4 -178°; C3-C4-C5-O6 -52°; C4-C5-C7-C8 170°; C3-C4-Si10-C11 -100°,0.014
3,C1-C2-C3-C4 -179°; C3-C4-C5-O6 -99°; C4-C5-C7-C8 -143°; C3-C4-Si10-C11 -16°,0.079